**Heats of reaction (computed, gas phase, 298.15 K, machine-learned potential, ±0.5 kcal/mol)**

reaction: type | ΔH (kcal/mol)
- C=C[SiH2]CS(C)=O + hydrogen, [H][H] ⇌ CC[SiH2]CS(C)=O: hydrogenation of the C=C bond | -30.6
- C=C[SiH2]CS(C)=O + hydrogen chloride, Cl ⇌ CS(=O)C[SiH2]CCCl: addition of hydrogen chloride to the C=C bond | -17.2
- C=C[SiH2]CS(C)=O + water, O ⇌ CC(O)[SiH2]CS(C)=O: addition of water to the C=C bond | -11.2
- C=C[SiH2]CS(C)=O + water, O ⇌ CS(=O)C[SiH2]CCO: addition of water to the C=C bond | -13.7
- CC#C[SiH2]CCl + water, O ⇌ CC#C[SiH2]CO + hydrogen chloride, Cl: exchange of chlorine for hydroxyl | 9.1
- CC#C[SiH2]CCl + hydrogen, [H][H] ⇌ CC=C[SiH2]CCl: hydrogenation of the C#C bond to C=C | -31.6
- CC#C[SiH2]CCl + chlorine, ClCl ⇌ ClCC#C[SiH2]CCl + hydrogen chloride, Cl: chlorination of a saturated carbon | -23.0
- CC#C[SiH2]CCl + methane, C ⇌ C#C[SiH2]CCl + ethane, CC: exchange of groups with methane | 8.5
- CC(=O)C[SiH2]F + hydrogen, [H][H] ⇌ CC(O)C[SiH2]F: hydrogenation of the C=O bond | -12.2
- CC(=O)C[SiH2]F + methylamine, CN ⇌ CN=C(C)C[SiH2]F + water, O: imine formation with methylamine | 0.3
- CC(=O)C[SiH2]F + methane, C ⇌ ethane, CC + O=CC[SiH2]F: exchange of groups with methane | 10.6
- CC(=O)C[SiH2]F + chlorine, ClCl ⇌ CC(=O)C(Cl)[SiH2]F + hydrogen chloride, Cl: chlorination of a saturated carbon | -24.0